Calculated reaction enthalpies from bond strengths (gas phase, 298.15 K, bond dissociation enthalpies in kcal/mol, ±0.5 kcal/mol)

C#Cc1cnc(C(N)=O)cn1 + C -> C#Cc1cnc(C(=O)NC)cn1 + [H][H]; broken N-H in C#Cc1cnc(C(N)=O)cn1 116.8, C-H in C 104.7; formed N-C in C#Cc1cnc(C(=O)NC)cn1 99.9, H-H in [H][H] 104.1; ΔH 221.5 - 204.0 = 17.5 kcal/mol

CSc1ccnc(Cc2ccccc2)n1 + [H][H] -> Cc1ccccc1 + CSc1ccncn1; broken C-C in CSc1ccnc(Cc2ccccc2)n1 89.9, H-H in [H][H] 104.1; formed C-H in Cc1ccccc1 89.5, C-H in CSc1ccncn1 108.5; ΔH 194.0 - 198.0 = -4.0 kcal/mol

NC=CC=CC(=O)O + C -> COC(=O)C=CC=CN + [H][H]; broken O-H in NC=CC=CC(=O)O 108.8, C-H in C 104.7; formed O-C in COC(=O)C=CC=CN 86.6, H-H in [H][H] 104.1; ΔH 213.5 - 190.7 = 22.8 kcal/mol